Proton affinities of N#CCCOC=CBr (computed, gas phase, 298.15 K, machine-learned potential, ±0.5 kcal/mol)

{"ion_formed": "[NH+]#CCCOC=CBr", "atom": "N", "proton_affinity_kcal_per_mol": 190.4}
{"ion_formed": "N#CCC[OH+]C=CBr", "atom": "O", "proton_affinity_kcal_per_mol": 181.1}